Geometry, computed (isolated molecules, Å, at the energy minimum)

38
C10H17F2N5O4
F -0.764 2.824 -4.214
C 0.627 -0.311 1.279
H 0.211 -0.139 -3.667
H -2.128 1.813 -2.402
C 1.759 -1.250 1.570
O 3.860 -1.701 2.035
O 0.316 -0.434 -0.093
H -2.538 -0.087 2.333
H -2.004 0.537 -3.602
H -2.736 0.874 -0.001
H 0.908 2.242 -2.106
O 0.482 -3.130 0.931
C -2.047 0.734 -2.535
H 2.320 -3.173 1.646
C 0.376 0.321 -2.694
H 4.667 -1.190 2.118
F -0.334 1.723 -0.257
N 1.500 -2.595 1.758
C -0.291 -0.675 3.425
C -1.682 0.232 1.744
C 0.570 2.341 -4.115
H 1.142 -0.243 -2.173
O 0.209 -0.724 5.890
C -1.985 0.133 0.262
C -0.057 -0.729 4.601
H -2.936 0.247 -2.141
H -2.356 -0.860 0.010
N 0.862 1.668 -2.932
C -0.722 0.368 -0.542
H -0.321 -2.877 1.403
H -1.444 1.266 2.014
H 0.696 1.678 -4.968
N 2.900 -0.701 1.769
H 1.194 3.225 -4.213
N -0.853 0.164 -1.925
H 0.966 0.707 1.492
N -0.555 -0.652 2.083
H 0.187 -1.627 6.218
SMILES: CN(CNCF)[C@@]1(F)CCN(C#CO)[C@@H](/C(=N/O)NO)O1

38
C10H17F2N5O4
C 3.098 -2.990 1.381
C -0.054 -1.386 -0.529
H -0.618 4.247 -1.457
N -2.197 -0.354 -0.131
O -6.043 -0.298 -0.513
C 0.584 -0.159 0.101
H 2.448 -1.551 -0.749
H 2.394 1.601 1.080
H 4.600 -1.932 0.549
H -2.160 1.119 1.295
H 2.158 -2.781 1.883
C -1.473 2.019 -0.501
H 1.484 0.923 2.453
H 3.783 -3.534 2.025
H -1.274 -0.409 -2.032
H -0.182 2.821 0.770
H -0.184 -2.125 0.259
C 2.850 -0.973 0.080
H -6.497 -0.870 0.112
N 1.754 -0.418 0.855
C -4.743 -0.383 -0.307
F 2.786 -3.855 0.310
C 2.211 0.702 1.678
N -2.142 1.982 -1.587
H 0.596 -1.798 -1.296
N -0.817 3.118 0.042
F 0.870 0.738 -0.957
H -1.928 -1.940 -1.426
H 3.140 0.394 2.149
C -1.575 0.813 0.428
N 3.686 -1.785 0.951
O -2.125 3.229 -2.252
H -2.693 3.060 -3.005
H 3.481 -0.182 -0.338
O 0.019 3.826 -0.869
O -0.298 0.492 0.960
C -3.541 -0.324 -0.271
C -1.398 -1.034 -1.145
SMILES: CN(CNCF)[C@@]1(F)CCN(C#CO)[C@H](/C(=N/O)NO)O1

24
C10H11F3
H -0.132 -1.950 0.194
H -0.383 -0.322 2.753
C -2.042 -1.155 0.675
H -2.492 -0.325 1.220
H -1.020 1.454 1.429
C 1.219 1.366 -1.694
F 0.205 -1.872 -2.133
H -2.386 -2.082 1.132
H 1.846 1.334 -2.572
F 1.958 -1.873 -0.879
H -0.332 -2.079 2.627
C -0.019 0.177 0.032
C 0.798 0.174 -1.107
H 1.085 -1.119 2.186
F 2.012 -0.926 -2.806
C -0.389 1.419 0.551
C 1.243 -1.120 -1.731
H -0.279 3.552 0.402
C 0.028 2.609 -0.028
C 0.837 2.586 -1.157
H 1.166 3.506 -1.617
C -0.003 -1.152 2.157
C -0.516 -1.080 0.719
H -2.405 -1.122 -0.352
SMILES: CC(C)c1ccccc1C(F)(F)F

19
C5H10NO2P
H -2.538 -1.881 -1.747
H 3.149 1.713 -0.169
C -0.506 0.965 -0.531
H -1.703 -3.250 0.382
H 2.189 1.810 -1.641
H 1.719 2.759 -0.213
H -0.776 -1.999 -1.769
H 1.962 0.648 2.272
P 1.150 0.371 0.017
H 0.283 0.079 2.256
C -1.661 -2.097 -1.133
O -1.563 -1.338 1.121
H 0.643 1.796 1.964
C 0.986 0.774 1.804
C 2.135 1.810 -0.553
C -1.564 -1.044 -0.055
H -0.592 1.985 -0.910
O -1.739 -3.376 -0.575
N -1.575 0.272 -0.520
SMILES: CP(C)/C=N\C(=O)CO

23
C6H12N2O3
C 0.396 1.647 0.571
H 0.467 -0.498 -2.883
H 0.844 -2.093 -2.198
O 2.057 1.637 3.042
C 0.044 -1.379 -2.385
H -1.390 0.811 -1.820
C -1.720 -0.134 -1.374
O 0.833 0.755 -0.431
C -0.236 -0.516 1.272
H 0.084 -1.372 1.856
H 1.192 -1.234 -0.196
H -2.259 0.083 -0.454
H 1.119 2.453 0.672
C 0.275 0.795 1.827
H -2.417 -0.612 -2.059
O 2.269 -0.374 2.262
N 1.648 0.662 2.433
N -0.613 -1.045 -1.127
H -0.587 2.070 0.337
H -1.323 -0.493 1.259
C 0.327 -0.576 -0.154
H -0.680 -1.841 -3.053
H -0.331 1.253 2.602
SMILES: CN(C)[C@@H]1C[C@@H]([N+](=O)[O-])CO1